Calculated torsional energies (gas phase, the rest relaxed at each angle, atoms numbered as in the SMILES, hydrogens last, ±0.1 kcal/mol)

C=C(C)[C@@H](Cl)CC:

| C2-C4-C6-C7 angle (degrees) | relative energy (kcal/mol) |
| --- | --- |
| -150 | 3.7 |
| -120 | 5.5 |
| -90 | 3.5 |
| -60 | 2.5 |
| -30 | 4.5 |
| 0 | 6.8 |
| 30 | 2.9 |
| 60 | 0.0 |
| 90 | 2.1 |
| 120 | 3.9 |
| 150 | 1.5 |
| 180 | 0.4 |

NC(=O)[C@@H]1CCCO1:

| N1-C2-C4-C5 angle (degrees) | relative energy (kcal/mol) |
| --- | --- |
| -150 | 3.5 |
| -120 | 4.0 |
| -90 | 4.4 |
| -60 | 5.6 |
| -30 | 7.9 |
| 0 | 8.2 |
| 30 | 7.0 |
| 60 | 3.4 |
| 90 | 0.5 |
| 120 | 0.0 |
| 150 | 0.6 |
| 180 | 2.5 |

COc1cnc[nH]1:

| C1-O2-C3-C4 angle (degrees) | relative energy (kcal/mol) |
| --- | --- |
| -150 | 4.1 |
| -120 | 3.3 |
| -90 | 2.8 |
| -60 | 2.4 |
| -30 | 1.0 |
| 0 | 0.0 |
| 30 | 1.0 |
| 60 | 2.4 |
| 90 | 2.8 |
| 120 | 3.3 |
| 150 | 4.1 |
| 180 | 4.3 |

C=C[C@@H]1C[C@@H]1c1ccncc1:

| C4-C5-C6-C7 angle (degrees) | relative energy (kcal/mol) |
| --- | --- |
| -150 | 0.0 |
| -120 | 0.7 |
| -90 | 2.5 |
| -60 | 3.1 |
| -30 | 1.2 |
| 0 | 0.1 |
| 30 | 0.0 |
| 60 | 0.6 |
| 90 | 2.4 |
| 120 | 3.1 |
| 150 | 1.1 |
| 180 | 0.1 |

NC(=O)c1ccccn1:

| N1-C2-C4-C5 angle (degrees) | relative energy (kcal/mol) |
| --- | --- |
| -150 | 1.4 |
| -120 | 5.5 |
| -90 | 9.0 |
| -60 | 9.2 |
| -30 | 8.9 |
| 0 | 10.4 |
| 30 | 8.9 |
| 60 | 9.2 |
| 90 | 9.0 |
| 120 | 5.5 |
| 150 | 1.4 |
| 180 | 0.0 |

[C-]#[N+]CC(F)F:

| N2-C3-C4-F5 angle (degrees) | relative energy (kcal/mol) |
| --- | --- |
| -150 | 1.2 |
| -120 | 2.6 |
| -90 | 1.0 |
| -60 | 0.1 |
| -30 | 2.8 |
| 0 | 4.9 |
| 30 | 2.8 |
| 60 | 0.1 |
| 90 | 1.0 |
| 120 | 2.6 |
| 150 | 1.2 |
| 180 | 0.0 |